**Computed proton affinity by substituent (isolated molecules, 298.15 K, machine-learned potential, ±0.02 eV)**

substituent: molecule, product, proton affinity (eV)
trifluoromethyl: FC(F)(F)N1C=CCC1, FC(F)(F)[NH+]1C=CCC1, 8.708
amino: NN1C=CCC1, N[NH+]1C=CCC1, 9.461
tert-butyl: CC(C)(C)N1C=CCC1, CC(C)(C)[NH+]1C=CCC1, 9.968
vinyl: C=CN1C=CCC1, C=C[NH+]1C=CCC1, 9.322
silyl: [SiH3]N1C=CCC1, [SiH3][NH+]1C=CCC1, 9.409
2-hydroxyethyl: OCCN1C=CCC1, OCC[NH+]1C=CCC1, 9.902
propargyl: C#CCN1C=CCC1, C#CC[NH+]1C=CCC1, 9.633
carboxymethyl: O=C(O)CN1C=CCC1, O=C(O)C[NH+]1C=CCC1, 9.652
isopropenyl: C=C(C)N1C=CCC1, C=C(C)[NH+]1C=CCC1, 9.553
2-oxopropyl: CC(=O)CN1C=CCC1, CC(=O)C[NH+]1C=CCC1, 9.822
hydroxymethyl: OCN1C=CCC1, OC[NH+]1C=CCC1, 9.595
4-aminophenyl: Nc1ccc(N2C=CCC2)cc1, Nc1ccc([NH+]2C=CCC2)cc1, 9.837
4-cyanophenyl: N#Cc1ccc(N2C=CCC2)cc1, N#Cc1ccc([NH+]2C=CCC2)cc1, 9.119
4-nitrophenyl: O=[N+]([O-])c1ccc(N2C=CCC2)cc1, O=[N+]([O-])c1ccc([NH+]2C=CCC2)cc1, 9.069
4-chlorophenyl: Clc1ccc(N2C=CCC2)cc1, Clc1ccc([NH+]2C=CCC2)cc1, 9.430
cyano: N#CN1C=CCC1, N#C[NH+]1C=CCC1, 8.108
allyl: C=CCN1C=CCC1, C=CC[NH+]1C=CCC1, 9.762
dihydroxyboryl: OB(O)N1C=CCC1, OB(O)[NH+]1C=CCC1, 9.232
acetamido: CC(=O)NN1C=CCC1, CC(=O)N[NH+]1C=CCC1, 9.529
cyclobutyl: C1=CN(C2CCC2)CC1, C1=C[NH+](C2CCC2)CC1, 9.878